**Computed proton affinities (isolated molecules, 298.15 K, ±0.5 kcal/mol)**

NCC(Br)CO:

ion formed: atom; proton affinity (kcal/mol)
[NH3+]CC(Br)CO: N; 223.1

OCCC1CCC(OC(F)(F)F)C1:

[OH2+]CCC1CCC(OC(F)(F)F)C1: O; 202.3

Clc1ccn[nH]1:

Clc1cc[nH+][nH]1: N; 209.4

COCCC(=O)NCC1CO1:

COCCC(=[OH+])NCC1CO1: O; 226.5

OCC(CO)CCc1ccccc1:

OCC(C[OH2+])CCc1ccccc1: O; 215.1

OCC1CCN(CO)C1:

OCC1CC[NH+](CO)C1: N; 234.5

COc1cc2cccc(CN)c2[nH]1:

COc1cc2cccc(C[NH3+])c2[nH]1: N; 221.1
C[OH+]c1cc2cccc(CN)c2[nH]1: O; 185.3

CP(C)c1cnn[nH]1:

CP(C)c1c[nH+]n[nH]1: N; 219.4
C[PH+](C)c1cnn[nH]1: P; 213.0
CP(C)c1cn[nH+][nH]1: N; 207.9